**Computed conformers of CP(C)[C@]1(OCn2cncn2)CC[C@](F)(NN)[C@@H]1Br (isolated molecules, atoms numbered as in the SMILES, hydrogens last, ±0.4 kJ/mol)**

| conformer | shape | relative energy (kJ/mol) |
| --- | --- | --- |
| 1 | C1-P2-C4-O5 172°; P2-C4-O5-C6 68°; C4-O5-C6-N7 117°; O5-C6-N7-C8 99°; C13-C14-N16-N17 57° | 0.00 |
| 2 | C1-P2-C4-O5 143°; P2-C4-O5-C6 66°; C4-O5-C6-N7 -162°; O5-C6-N7-C8 -89°; C13-C14-N16-N17 61° | 2.53 |
| 3 | C1-P2-C4-O5 150°; P2-C4-O5-C6 -94°; C4-O5-C6-N7 -90°; O5-C6-N7-C8 -60°; C13-C14-N16-N17 173° | 5.32 |
| 4 | C1-P2-C4-O5 156°; P2-C4-O5-C6 60°; C4-O5-C6-N7 135°; O5-C6-N7-C8 -31°; C13-C14-N16-N17 180° | 7.03 |